Molecules relaxed and distorted: computed positions (Å); atoms in the order of the SMILES, hydrogens last

C#CCCC(=O)O/N=C/[S@@](C)=O

Relaxed:
{"atoms": ["C", "C", "C", "C", "C", "O", "O", "N", "C", "S", "C", "O", "H", "H", "H", "H", "H", "H", "H", "H", "H"],
 "positions": [[-1.644, 2.267, -4.734], [-1.748, 1.747, -3.653], [-1.839, 1.117, -2.338], [-0.465, 0.988, -1.691], [-0.559, 0.317, -0.349], [-1.546, -0.098, 0.173], [0.704, 0.249, 0.197], [0.702, -0.391, 1.454], [1.886, -0.451, 1.902], [2.207, -1.148, 3.524], [0.766, -2.21, 3.599], [3.402, -2.003, 3.357], [-1.562, 2.724, -5.689], [-2.497, 1.698, -1.694], [-2.293, 0.131, -2.433], [0.001, 1.965, -1.561], [0.21, 0.407, -2.32], [2.767, -0.073, 1.388], [0.817, -2.923, 2.78], [0.824, -2.715, 4.559], [-0.133, -1.601, 3.531]]}

0.441 eV higher:
{"atoms": ["C", "C", "C", "C", "C", "O", "O", "N", "C", "S", "C", "O", "H", "H", "H", "H", "H", "H", "H", "H", "H"],
 "positions": [[-1.641, 2.263, -4.728], [-1.766, 1.722, -3.618], [-1.892, 1.14, -2.318], [-0.482, 1.016, -1.71], [-0.546, 0.29, -0.337], [-1.516, -0.095, 0.183], [0.704, 0.218, 0.16], [0.704, -0.381, 1.436], [1.869, -0.416, 1.913], [2.189, -1.125, 3.513], [0.74, -2.189, 3.565], [3.401, -1.989, 3.342], [-1.528, 2.744, -5.704], [-2.474, 1.723, -1.7], [-2.289, 0.147, -2.444], [-0.02, 1.95, -1.58], [0.218, 0.404, -2.289], [2.781, -0.085, 1.397], [0.807, -2.904, 2.773], [0.847, -2.706, 4.586], [-0.155, -1.599, 3.548]]}

CC#C[C@@H](F)CB(O)O

Relaxed:
{"atoms": ["C", "C", "C", "C", "F", "C", "B", "O", "O", "H", "H", "H", "H", "H", "H", "H", "H"],
 "positions": [[1.958, -0.786, 2.434], [1.362, -0.02, 1.345], [0.88, 0.629, 0.45], [0.256, 1.371, -0.645], [1.234, 2.109, -1.313], [-0.433, 0.449, -1.633], [-1.665, -0.304, -0.994], [-2.494, 0.402, -0.181], [-1.967, -1.614, -1.236], [1.714, -1.842, 2.343], [3.042, -0.685, 2.419], [1.597, -0.432, 3.397], [-0.456, 2.09, -0.243], [-0.795, 1.063, -2.461], [0.307, -0.242, -2.039], [-3.214, -0.137, 0.154], [-1.329, -2.053, -1.796]]}

3.510 eV higher:
{"atoms": ["C", "C", "C", "C", "F", "C", "B", "O", "O", "H", "H", "H", "H", "H", "H", "H", "H"],
 "positions": [[2.019, -0.731, 2.421], [1.262, -0.04, 1.344], [0.907, 0.676, 0.589], [0.268, 1.467, -0.708], [1.293, 2.085, -1.289], [-0.439, 0.264, -1.645], [-1.621, -0.265, -0.929], [-2.405, 0.325, -0.201], [-2.025, -1.634, -1.237], [1.675, -1.914, 2.384], [3.029, -0.736, 2.373], [1.603, -0.386, 3.51], [-0.488, 2.037, -0.235], [-0.818, 1.046, -2.405], [0.419, -0.211, -2.084], [-3.193, -0.123, 0.178], [-1.382, -2.016, -1.84]]}